# Deprotonation enthalpies (calculated, gas phase, 298.15 K, from a machine-learned potential, ±0.6 kcal/mol)

## CNS(=O)(=O)c1cccc(C(=O)O)c1

ion formed: atom | deprotonation enthalpy (kcal/mol)
- CNS(=O)(=O)c1cccc(C(=O)[O-])c1: O | 330.3
- C[N-]S(=O)(=O)c1cccc(C(=O)O)c1: N | 339.9

## CNS(=O)(=O)c1cccc(C(=O)OC)c1

- C[N-]S(=O)(=O)c1cccc(C(=O)OC)c1: N | 340.8